Relaxed molecules, calculated positions (Å). Atoms in the order of the SMILES, hydrogens last

CO[C@@](O)(CC(N)=O)c1ccco1

Bonds of each atom but hydrogen, with their lengths:
C1: O2 1.42, H14 1.09, H15 1.09, H16 1.08
O2: C1 1.42, C3 1.41
C3: O2 1.41, O4 1.38, C5 1.54, C9 1.50
O4: C3 1.38, H17 0.97
C5: C3 1.54, C6 1.51, H18 1.08, H19 1.09
C6: C5 1.51, N7 1.35, O8 1.23
N7: C6 1.35, H20 1.00, H21 1.00
O8: C6 1.23
C9: C3 1.50, C10 1.36, O13 1.35
C10: C9 1.36, C11 1.44, H22 1.08
C11: C10 1.44, C12 1.35, H23 1.08
C12: C11 1.35, O13 1.36, H24 1.07
O13: C9 1.35, C12 1.36

Angles: C1–O2–C3 114°, O2–C3–O4 113°, O2–C3–C5 104°, O2–C3–C9 111°, O4–C3–C5 112°, O4–C3–C9 107°, C5–C3–C9 111°, C3–C5–C6 109°, C5–C6–N7 117°, C5–C6–O8 121°, N7–C6–O8 122°, C3–C9–C10 133°, C3–C9–O13 117°, C10–C9–O13 110°, C9–C10–C11 106°, C10–C11–C12 106°, C11–C12–O13 110°, C9–O13–C12 107°

24
CO[C@@](O)(CC(N)=O)c1ccco1
C -0.88 1.75 -1.33
O 0.18 0.83 -1.11
C -0.18 -0.28 -0.32
O -1.20 -1.03 -0.88
C 1.12 -1.09 -0.21
C 1.57 -1.51 -1.59
N 2.84 -1.20 -1.94
O 0.82 -2.13 -2.34
C -0.66 0.15 1.03
C -1.78 -0.13 1.74
C -1.66 0.60 2.97
C -0.48 1.25 2.91
O 0.15 0.98 1.73
H -1.18 2.24 -0.40
H -1.74 1.25 -1.77
H -0.49 2.49 -2.02
H -0.80 -1.56 -1.59
H 0.93 -1.98 0.37
H 1.87 -0.48 0.29
H 3.36 -0.54 -1.40
H 3.12 -1.39 -2.88
H -2.59 -0.76 1.41
H -2.37 0.63 3.78
H 0.04 1.91 3.58

C[S@@](=O)C[C@@H](F)c1ccc(Cl)cc1

Bonds of each atom but hydrogen, with their lengths:
C1: S2 1.79, H14 1.09, H15 1.09, H16 1.09
S2: C1 1.79, O3 1.48, C4 1.81
O3: S2 1.48
C4: S2 1.81, C5 1.51, H17 1.10, H18 1.09
C5: C4 1.51, F6 1.39, C7 1.50, H19 1.09
F6: C5 1.39
C7: C5 1.50, C8 1.39, C13 1.40
C8: C7 1.39, C9 1.39, H20 1.08
C9: C8 1.39, C10 1.39, H21 1.07
C10: C9 1.39, Cl11 1.74, C12 1.39
Cl11: C10 1.74
C12: C10 1.39, C13 1.39, H22 1.08
C13: C7 1.40, C12 1.39, H23 1.08

Angles: C1–S2–O3 107°, C1–S2–C4 96°, O3–S2–C4 106°, S2–C4–C5 110°, C4–C5–F6 107°, C4–C5–C7 113°, F6–C5–C7 110°, C5–C7–C8 120°, C5–C7–C13 121°, C8–C7–C13 119°, C7–C8–C9 121°, C8–C9–C10 119°, C9–C10–Cl11 119°, C9–C10–C12 122°, Cl11–C10–C12 119°, C10–C12–C13 119°, C7–C13–C12 121°

C5 [C@@H]: H19, F6, C7 clockwise seen from C4

23
C[S@@](=O)C[C@@H](F)c1ccc(Cl)cc1
C 1.81 -1.66 2.71
S 0.65 -1.44 1.36
O -0.57 -2.20 1.70
C 0.27 0.29 1.73
C -0.95 0.73 0.95
F -1.21 2.04 1.33
C -0.76 0.66 -0.54
C -1.18 -0.47 -1.24
C -0.96 -0.58 -2.61
C -0.33 0.47 -3.27
Cl -0.06 0.35 -4.98
C 0.09 1.61 -2.60
C -0.13 1.70 -1.23
H 2.66 -0.99 2.57
H 2.15 -2.69 2.66
H 1.30 -1.47 3.65
H 1.14 0.90 1.45
H 0.07 0.38 2.80
H -1.81 0.12 1.24
H -1.66 -1.28 -0.71
H -1.27 -1.45 -3.15
H 0.57 2.41 -3.14
H 0.18 2.58 -0.69

[N-]=[N+]=N[C@@H]1CCC[C@H](C=O)C1

Bonds of each atom but hydrogen, with their lengths:
N1: N2 1.14
N2: N1 1.14, N3 1.23
N3: N2 1.23, C4 1.49
C4: N3 1.49, C5 1.53, C11 1.51, H12 1.09
C5: C4 1.53, C6 1.52, H13 1.09, H14 1.09
C6: C5 1.52, C7 1.53, H15 1.09, H16 1.09
C7: C6 1.53, C8 1.53, H17 1.09, H18 1.10
C8: C7 1.53, C9 1.51, C11 1.53, H19 1.10
C9: C8 1.51, O10 1.21, H20 1.11
O10: C9 1.21
C11: C4 1.51, C8 1.53, H21 1.09, H22 1.09

Angles: N1–N2–N3 174°, N2–N3–C4 114°, N3–C4–C5 112°, N3–C4–C11 106°, C5–C4–C11 111°, C4–C5–C6 112°, C5–C6–C7 111°, C6–C7–C8 111°, C7–C8–C9 112°, C7–C8–C11 112°, C9–C8–C11 112°, C8–C9–O10 125°, C4–C11–C8 112°

C8 [C@H]: H19, C9, C11 anticlockwise seen from C7

22
[N-]=[N+]=N[C@@H]1CCC[C@H](C=O)C1
N 0.72 1.69 3.26
N 0.62 1.61 2.13
N 0.64 1.56 0.90
C -0.66 1.18 0.28
C -1.28 -0.05 0.95
C -0.41 -1.29 0.78
C -0.13 -1.56 -0.70
C 0.49 -0.34 -1.38
C 1.93 -0.13 -0.97
O 2.61 -0.95 -0.40
C -0.36 0.92 -1.18
H -1.34 2.03 0.37
H -2.26 -0.21 0.49
H -1.46 0.15 2.01
H 0.54 -1.15 1.30
H -0.90 -2.15 1.23
H 0.54 -2.41 -0.80
H -1.07 -1.80 -1.21
H 0.55 -0.52 -2.46
H 2.36 0.84 -1.28
H -1.30 0.80 -1.71
H 0.15 1.79 -1.60

CC#CC(O)(O)CC1CC1

Bonds of each atom but hydrogen, with their lengths:
C1: C2 1.46, H11 1.10, H12 1.09, H13 1.08
C2: C1 1.46, C3 1.21
C3: C2 1.21, C4 1.47
C4: C3 1.47, O5 1.41, O6 1.41, C7 1.53
O5: C4 1.41, H14 0.96
O6: C4 1.41, H15 0.96
C7: C4 1.53, C8 1.51, H16 1.09, H17 1.09
C8: C7 1.51, C9 1.50, C10 1.52, H18 1.07
C9: C8 1.50, C10 1.50, H19 1.07, H20 1.08
C10: C8 1.52, C9 1.50, H21 1.08, H22 1.08

Angles: C1–C2–C3 179°, C2–C3–C4 178°, C3–C4–O5 111°, C3–C4–O6 107°, C3–C4–C7 111°, O5–C4–O6 111°, O5–C4–C7 106°, O6–C4–C7 112°, C4–C7–C8 112°, C7–C8–C9 118°, C7–C8–C10 119°, C9–C8–C10 59°, C8–C9–C10 61°, C8–C10–C9 60°

22
CC#CC(O)(O)CC1CC1
C -1.73 2.57 -3.06
C -1.29 1.87 -1.86
C -0.94 1.29 -0.86
C -0.47 0.61 0.35
O -0.05 1.54 1.32
O -1.55 -0.15 0.83
C 0.75 -0.27 0.05
C 1.23 -1.02 1.27
C 2.02 -2.28 1.07
C 0.62 -2.37 1.59
H -1.41 2.03 -3.96
H -1.30 3.57 -3.10
H -2.81 2.66 -3.08
H -0.79 2.12 1.49
H -1.19 -0.72 1.52
H 0.48 -0.97 -0.74
H 1.54 0.38 -0.32
H 1.50 -0.41 2.11
H 2.20 -2.60 0.06
H 2.83 -2.47 1.76
H -0.13 -2.75 0.92
H 0.48 -2.63 2.63

FC(F)C1=CCC[C@@H]1Cc1ccccc1

Bonds of each atom but hydrogen, with their lengths:
F1: C2 1.37
C2: F1 1.37, F3 1.37, C4 1.49, H16 1.09
F3: C2 1.37
C4: C2 1.49, C5 1.33, C8 1.51
C5: C4 1.33, C6 1.51, H17 1.07
C6: C5 1.51, C7 1.54, H18 1.09, H19 1.10
C7: C6 1.54, C8 1.54, H20 1.08, H21 1.09
C8: C4 1.51, C7 1.54, C9 1.55, H22 1.09
C9: C8 1.55, C10 1.50, H23 1.09, H24 1.10
C10: C9 1.50, C11 1.39, C15 1.40
C11: C10 1.39, C12 1.39, H25 1.08
C12: C11 1.39, C13 1.39, H26 1.09
C13: C12 1.39, C14 1.39, H27 1.08
C14: C13 1.39, C15 1.39, H28 1.08
C15: C10 1.40, C14 1.39, H29 1.08

Angles: F1–C2–F3 105°, F1–C2–C4 111°, F3–C2–C4 111°, C2–C4–C5 123°, C2–C4–C8 124°, C5–C4–C8 113°, C4–C5–C6 111°, C5–C6–C7 103°, C6–C7–C8 106°, C4–C8–C7 102°, C4–C8–C9 113°, C7–C8–C9 113°, C8–C9–C10 114°, C9–C10–C11 121°, C9–C10–C15 121°, C11–C10–C15 118°, C10–C11–C12 121°, C11–C12–C13 120°, C12–C13–C14 119°, C13–C14–C15 121°, C10–C15–C14 121°

29
FC(F)C1=CCC[C@@H]1Cc1ccccc1
F 2.18 -0.46 2.36
C 2.05 0.89 2.16
F 3.32 1.35 1.94
C 1.18 1.18 0.99
C 0.02 1.83 1.09
C -0.63 1.99 -0.26
C 0.52 1.66 -1.23
C 1.51 0.79 -0.43
C 1.35 -0.73 -0.70
C -0.06 -1.23 -0.55
C -0.89 -1.36 -1.66
C -2.21 -1.76 -1.52
C -2.73 -2.04 -0.26
C -1.90 -1.94 0.85
C -0.58 -1.54 0.71
H 1.69 1.33 3.09
H -0.42 2.17 2.01
H -1.03 2.99 -0.41
H -1.46 1.28 -0.36
H 0.17 1.17 -2.13
H 1.01 2.59 -1.51
H 2.54 1.05 -0.67
H 1.69 -0.92 -1.72
H 2.02 -1.28 -0.03
H -0.49 -1.15 -2.64
H -2.84 -1.85 -2.40
H -3.76 -2.36 -0.15
H -2.29 -2.18 1.83
H 0.06 -1.47 1.58

C=CCc1ccnc(-c2ccc([N+](=O)[O-])cc2)n1

Bonds of each atom but hydrogen, with their lengths:
C1: C2 1.32, H19 1.08, H20 1.08
C2: C1 1.32, C3 1.50, H21 1.08
C3: C2 1.50, C4 1.51, H22 1.10, H23 1.09
C4: C3 1.51, C5 1.40, N18 1.34
C5: C4 1.40, C6 1.38, H24 1.07
C6: C5 1.38, N7 1.33, H25 1.09
N7: C6 1.33, C8 1.33
C8: N7 1.33, C9 1.48, N18 1.34
C9: C8 1.48, C10 1.40, C17 1.40
C10: C9 1.40, C11 1.38, H26 1.08
C11: C10 1.38, C12 1.39, H27 1.08
C12: C11 1.39, N13 1.47, C16 1.39
N13: C12 1.47, O14 1.22, O15 1.22
O14: N13 1.22
O15: N13 1.22
C16: C12 1.39, C17 1.38, H28 1.08
C17: C9 1.40, C16 1.38, H29 1.07
N18: C4 1.34, C8 1.34

Angles: C1–C2–C3 124°, C2–C3–C4 111°, C3–C4–C5 122°, C3–C4–N18 117°, C5–C4–N18 121°, C4–C5–C6 116°, C5–C6–N7 123°, C6–N7–C8 117°, N7–C8–C9 117°, N7–C8–N18 125°, C9–C8–N18 117°, C8–C9–C10 120°, C8–C9–C17 120°, C10–C9–C17 120°, C9–C10–C11 120°, C10–C11–C12 119°, C11–C12–N13 119°, C11–C12–C16 122°, N13–C12–C16 119°, C12–N13–O14 117°, C12–N13–O15 118°, O14–N13–O15 125°, C12–C16–C17 119°, C9–C17–C16 120°, C4–N18–C8 118°

29
C=CCc1ccnc(-c2ccc([N+](=O)[O-])cc2)n1
C -4.50 -0.50 2.19
C -3.48 0.04 1.54
C -2.47 0.95 2.17
C -1.08 0.39 2.02
C -0.39 -0.19 3.09
C 0.87 -0.69 2.81
N 1.41 -0.65 1.60
C 0.68 -0.08 0.64
C 1.26 -0.03 -0.72
C 0.53 0.52 -1.78
C 1.07 0.56 -3.05
C 2.34 0.04 -3.25
N 2.91 0.07 -4.61
O 4.03 -0.40 -4.76
O 2.24 0.57 -5.50
C 3.09 -0.51 -2.22
C 2.54 -0.55 -0.95
N -0.54 0.44 0.80
H -4.67 -0.30 3.24
H -5.20 -1.15 1.69
H -3.33 -0.17 0.49
H -2.49 1.93 1.68
H -2.70 1.10 3.23
H -0.82 -0.24 4.07
H 1.46 -1.16 3.59
H -0.45 0.92 -1.59
H 0.53 0.98 -3.89
H 4.07 -0.90 -2.43
H 3.09 -0.97 -0.13